Computed reaction enthalpies from bond strengths (gas phase, 298.15 K, bond dissociation enthalpies in kJ/mol, ±2 kJ/mol)

CC(=O)CC=CCF + Br -> CC(=O)CBr + C=CCF; broken C-C in CC(=O)CC=CCF 400.2, Br-H in Br 364.7; formed C-Br in CC(=O)CBr 261.6, C-H in C=CCF 467.2; ΔH 764.9 - 728.8 = 36.1 kJ/mol